Geometry (computed, isolated molecules, Å, at the energy minimum)

31
C8H17O5P
H -0.9305 -3.7005 -1.9762
C 0.3265 1.5719 1.7480
C 0.3250 2.3688 -0.6416
H -0.2993 3.5052 1.0820
H 2.8931 -1.9206 0.1892
H 1.2550 -0.1438 1.8340
H -1.8060 1.4680 1.7370
O 0.4557 -1.8675 1.5672
C -1.6223 -3.0590 -1.4366
H -1.8323 2.3659 -0.6662
H -1.0375 -0.0702 2.0934
H -2.5877 -3.5433 -1.3433
H 1.4391 3.2334 1.0010
C -1.0123 1.6780 -0.8902
O -1.1459 -2.8449 -0.1020
O 1.4778 0.7622 1.5768
C 0.4685 2.7706 0.8222
H 3.0810 -2.4207 -1.5109
O -0.2355 -0.5226 -0.5111
H 1.1367 1.6915 -0.9081
P 0.0854 -1.9104 0.1555
H -1.7296 -2.1109 -1.9603
C 2.4712 -1.8612 -0.8111
H -1.1124 1.3768 -1.9333
C -1.1789 0.4584 -0.0014
H -2.1751 0.0282 -0.1296
H 0.2844 1.9265 2.7841
H 0.4097 3.2466 -1.2830
C -0.9710 0.8161 1.4647
H 2.3977 -0.8208 -1.1190
O 1.1695 -2.4717 -0.8311

Structure: COP(=O)(OC)O[C@@H]1CCC[C@H](O)C1

15
C4H8FNO
H 1.2237 -2.3972 -1.9386
H -0.0660 -1.4983 -2.7653
C 0.8134 -1.4093 -2.1214
C -0.0673 0.4313 -1.0128
C -0.6525 1.0068 2.6080
H 0.6641 1.0966 -1.4856
N -0.4559 1.0297 0.2300
H -0.9561 0.3994 -1.6531
H 1.5621 -0.7968 -2.6317
C -0.2969 0.3733 1.3024
F -1.2582 0.0652 3.4265
H 0.2444 1.3562 3.1214
H 0.1103 -0.6357 1.3332
O 0.4725 -0.8580 -0.8692
H -1.3373 1.8368 2.4562

Structure: COC/N=C/CF

12
C3H4FNO3
H -1.9759 0.3305 -0.2019
H -0.1437 0.2840 1.2914
N 1.4337 -1.1287 1.3022
O 2.2125 -1.8023 0.6413
C -1.4695 1.0186 -0.8792
C 0.4572 -0.2930 -0.7109
O 1.3950 -1.0983 2.5254
F -1.0404 2.0908 -0.1469
O -0.3938 0.3903 -1.5003
C 0.4694 -0.2926 0.6237
H 1.1699 -0.8763 -1.2718
H -2.1142 1.3770 -1.6732

Structure: O=[N+]([O-])/C=C/OCF

12
C3H4FNO3
H -1.2525 -0.0972 2.2089
H 1.8015 -1.4261 -0.8074
O -0.7125 0.4800 0.3102
O 1.3234 -0.8134 -3.0790
O -0.3986 0.3074 -2.3664
C 0.3429 -0.3477 0.2606
C 0.9548 -0.7661 -0.8503
H 0.7319 -0.6945 1.2109
N 0.5899 -0.3890 -2.1912
C -1.1307 0.7987 1.6000
F -0.1973 1.5896 2.2111
H -2.0526 1.3582 1.4926

Structure: O=[N+]([O-])/C=C\OCF

21
C9H8F4
C 0.0951 -1.5385 -0.6752
H 1.7550 1.8898 -0.1306
F -0.4338 -3.3385 -2.0984
C -0.2840 1.4649 1.6118
C 0.2355 0.5396 0.5466
C -0.5215 -2.8951 -0.8403
C 1.2928 0.9237 -0.2785
F -0.5823 3.3435 0.1895
C 1.1492 -1.1528 -1.4936
H 2.5639 0.3983 -1.9219
H -1.6572 3.1135 1.8662
F 0.0813 -3.8089 -0.0641
H 0.5412 1.9864 2.0976
C 1.7454 0.0858 -1.2898
H -0.8078 0.8934 2.3801
H 1.4947 -1.8089 -2.2785
C -1.2483 2.4977 1.0663
H -2.0613 2.0278 0.5134
F -1.8172 -2.9010 -0.5046
C -0.3593 -0.7015 0.3383
H -1.1813 -1.0193 0.9656

Structure: FCCc1cccc(C(F)(F)F)c1

21
C8H8BFO3
H 1.5875 -0.0828 1.4338
C 0.5616 -1.9622 1.5129
C -0.6380 -2.6002 1.2620
H -2.4773 -0.0297 0.1089
O 2.3559 1.2583 -1.0175
C -1.7405 -1.9314 0.7607
C -0.3362 1.5857 0.4431
C -0.4375 0.1116 0.7592
O -1.1101 2.0306 -1.7724
C -1.6290 -0.5702 0.5077
F -0.7383 -3.9162 1.5131
C -0.1652 1.7410 -1.0518
H -1.2411 2.1106 0.7449
H 0.5257 2.0137 0.9546
H -2.6579 -2.4702 0.5778
H 3.1422 1.1263 -1.5531
O 1.2891 1.5187 -3.1166
H 0.4065 1.7101 -3.4547
C 0.6545 -0.5986 1.2536
B 1.2507 1.4795 -1.7683
H 1.3972 -2.5244 1.9021

Structure: O=C(Cc1ccc(F)cc1)B(O)O